Calculated effects of one substituent (gas phase, 298.15 K, ±0.5 kcal/mol):

Bond dissociation enthalpy

substituent    molecule            product                        bond dissociation enthalpy (kcal/mol)
H              CN(C)CCCBr          [CH2]N(C)C + [CH2]CBr          79.7
carbamoyl      CN(C)CCC(Br)C(N)=O  [CH2]N(C)C + [CH2]C(Br)C(N)=O  81.6
methoxymethyl  COCC(Br)CCN(C)C     [CH2]C(Br)COC + [CH2]N(C)C     80.8
formyl         CN(C)CCC(Br)C=O     [CH2]N(C)C + [CH2]C(Br)C=O     82.1
cyano          CN(C)CCC(Br)C#N     [CH2]N(C)C + [CH2]C(Br)C#N     82.3
hydroxymethyl  CN(C)CCC(Br)CO      [CH2]N(C)C + [CH2]C(Br)CO      81.5
ethyl          CCC(Br)CCN(C)C      [CH2]C(Br)CC + [CH2]N(C)C      79.9

substituent    molecule                   product                           bond dissociation enthalpy (kcal/mol)
propargyl      C#CCC(=C=O)CC(N)=O         C#CC[C]=C=O + [CH2]C(N)=O         88.1
propynyl       CC#CC(=C=O)CC(N)=O         CC#C[C]=C=O + [CH2]C(N)=O         77.2
acetoxy        CC(=O)OC(=C=O)CC(N)=O      CC(=O)O[C]=C=O + [CH2]C(N)=O      85.9
cyclopropyl    NC(=O)CC(=C=O)C1CC1        [CH2]C(N)=O + O=C=[C]C1CC1        82.2
H              NC(=O)CC=C=O               [CH2]C(N)=O + [CH]=C=O            87.7
4-aminophenyl  NC(=O)CC(=C=O)c1ccc(N)cc1  [CH2]C(N)=O + Nc1ccc([C]=C=O)cc1  78.1

Proton affinity

substituent      molecule                            product                     proton affinity (kcal/mol)
tert-butyl       C#CCC(=O)CC(C)(C)C                  C#CCC(=[OH+])CC(C)(C)C      203.3
cyano            C#CCC(=O)CC#N                       C#CCC(=[OH+])CC#N           185.2
phenyl           C#CCC(=O)Cc1ccccc1                  C#CCC(=[OH+])Cc1ccccc1      202.2
trifluoromethyl  C#CCC(=O)CC(F)(F)F                  C#CCC(=[OH+])CC(F)(F)F      189.1
ethynyl          C#CCC(=O)CC#C                       C#CCC(=[OH+])CC#C           195.8
hydroxy          C#CCC(=O)CO                         C#CCC(=[OH+])CO             194.2
isopropyl        C#CCC(=O)CC(C)C                     C#CCC(=[OH+])CC(C)C         201.8
cyclopropyl      C#CCC(=O)CC1CC1                     C#CCC(=[OH+])CC1CC1         201.8
methoxy          C#CCC(=O)COC                        C#CCC(=[OH+])COC            201.3
carboxy          C#CCC(=O)CC(=O)O                    C#CCC(=[OH+])CC(=O)O        201.7
benzyl           C#CCC(=O)CCc1ccccc1                 C#CCC(=[OH+])CCc1ccccc1     204.4
nitro            C#CCC(=O)C[N+](=O)[O-]              C#CCC(=[OH+])C[N+](=O)[O-]  186.9
bromo            C#CCC(=O)CBr                        C#CCC(=[OH+])CBr            189.4
fluoro           C#CCC(=O)CF                         C#CCC(=[OH+])CF             190.9
vinyl            C#CCC(=O)CC=C                       C#CCC(=[OH+])CC=C           199.7
hydroxymethyl    C#CCC(=O)CCO                        C#CCC(=[OH+])CCO            203.0
mercapto         C#CCC(=O)CS                         C#CCC(=[OH+])CS             197.3
chloro           C#CCC(=O)CCl                        C#CCC(=[OH+])CCl            190.2
ethyl            C#CCC(=O)CCC                        C#CCC(=[OH+])CCC            200.6
methylsulfonyl   C#CCC(=O)CS(C)(=O)=O                C#CCC(=[OH+])CS(C)(=O)=O    193.7
methylthio       C#CCC(=O)CSC                        C#CCC(=[OH+])CSC            202.6
H                (2-oxopropyl)acetylene, C#CCC(C)=O  C#CCC(C)=[OH+]              197.6
methyl           C#CCC(=O)CC                         C#CCC(=[OH+])CC             198.8
formyl           C#CCC(=O)CC=O                       C#CCC(=[OH+])CC=O           199.0